Length of the C:O bond by substituent, computed (gas phase):

substituent	molecule	length of the C:O bond (Å)
nitro	CCc1cc([N+](=O)[O-])on1	1.328
chloro	CCc1cc(Cl)on1	1.335
acetamido	CCc1cc(NC(C)=O)on1	1.339
H	CCc1ccon1	1.340
methylsulfonyl	CCc1cc(S(C)(=O)=O)on1	1.340
ethyl	CCc1cc(CC)on1	1.344
allyl	C=CCc1cc(CC)no1	1.344
isopropyl	CCc1cc(C(C)C)on1	1.345
cyano	CCc1cc(C#N)on1	1.345
carbamoyl	CCc1cc(C(N)=O)on1	1.346
acetyl	CCc1cc(C(C)=O)on1	1.347
2-hydroxyethyl	CCc1cc(CCO)on1	1.349
propynyl	CC#Cc1cc(CC)no1	1.350